# Bond dissociation enthalpy by substituent, calculated (gas phase, 298.15 K, ±0.5 kcal/mol)

substituent: molecule; product; bond dissociation enthalpy (kcal/mol)
fluoro: CC(=O)OC(F)CP(C)C; C[C]=O + CP(C)CC([O])F; 95.5
nitro: CC(=O)OC(CP(C)C)[N+](=O)[O-]; C[C]=O + CP(C)CC([O])[N+](=O)[O-]; 98.5
formyl: CC(=O)OC(C=O)CP(C)C; C[C]=O + CP(C)CC([O])C=O; 99.2
H: CC(=O)OCCP(C)C; C[C]=O + CP(C)CC[O]; 100.2
carboxymethyl: CC(=O)OC(CC(=O)O)CP(C)C; C[C]=O + CP(C)CC([O])CC(=O)O; 101.2
2-hydroxyethyl: CC(=O)OC(CCO)CP(C)C; C[C]=O + CP(C)CC([O])CCO; 102.4

dimethylamino: CN(C)COCC(F)(F)F; CN(C)CO[CH]C(F)(F)F + [H]; 95.4
amino: NCOCC(F)(F)F; NCO[CH]C(F)(F)F + [H]; 95.5
tert-butyl: CC(C)(C)COCC(F)(F)F; CC(C)(C)CO[CH]C(F)(F)F + [H]; 95.7
ethyl: CCCOCC(F)(F)F; CCCO[CH]C(F)(F)F + [H]; 95.7
methyl: CCOCC(F)(F)F; CCO[CH]C(F)(F)F + [H]; 95.8
phenyl: FC(F)(F)COCc1ccccc1; FC(F)(F)[CH]OCc1ccccc1 + [H]; 96.1
hydroxymethyl: OCCOCC(F)(F)F; OCCO[CH]C(F)(F)F + [H]; 96.2
4-(trifluoromethyl)phenyl: FC(F)(F)COCc1ccc(C(F)(F)F)cc1; FC(F)(F)[CH]OCc1ccc(C(F)(F)F)cc1 + [H]; 96.4
2-oxopropyl: CC(=O)CCOCC(F)(F)F; CC(=O)CCO[CH]C(F)(F)F + [H]; 96.6
methylthio: CSCOCC(F)(F)F; CSCO[CH]C(F)(F)F + [H]; 96.7
carbamoyl: NC(=O)COCC(F)(F)F; NC(=O)CO[CH]C(F)(F)F + [H]; 96.8
acetoxy: CC(=O)OCOCC(F)(F)F; CC(=O)OCO[CH]C(F)(F)F + [H]; 97.8

amino: NCOC(=O)CN; N[CH]C(=O)OCN + [H]; 79.2
methylsulfonyl: CS(=O)(=O)COC(=O)CN; CS(=O)(=O)COC(=O)[CH]N + [H]; 79.2
nitro: NCC(=O)OC[N+](=O)[O-]; N[CH]C(=O)OC[N+](=O)[O-] + [H]; 79.5
acetyl: CC(=O)COC(=O)CN; CC(=O)COC(=O)[CH]N + [H]; 79.9
ethynyl: C#CCOC(=O)CN; C#CCOC(=O)[CH]N + [H]; 80.8
vinyl: C=CCOC(=O)CN; C=CCOC(=O)[CH]N + [H]; 80.8
isopropyl: CC(C)COC(=O)CN; CC(C)COC(=O)[CH]N + [H]; 80.9
methoxycarbonyl: COC(=O)COC(=O)CN; COC(=O)COC(=O)[CH]N + [H]; 80.9
H: COC(=O)CN; COC(=O)[CH]N + [H]; 80.9
phenyl: NCC(=O)OCc1ccccc1; N[CH]C(=O)OCc1ccccc1 + [H]; 80.9
ethyl: CCCOC(=O)CN; CCCOC(=O)[CH]N + [H]; 81.0
aminomethyl: NCCOC(=O)CN; N[CH]C(=O)OCCN + [H]; 81.0